**Conformers, computed (gas phase, atoms numbered as in the SMILES, hydrogens last, from a machine-learned potential, ±0.1 kcal/mol)**

O=C(O)C/C=C/C(=O)OCF

conformer: shape, relative energy (kcal/mol)
- 1: O1-C2-O3-H12 0°; O1-C2-C4-C5 4°; C2-C4-C5-C6 129°; C5-C6-C7-O8 -4°; C6-C7-O9-C10 179°, 0.00
- 2: O1-C2-O3-H12 0°; O1-C2-C4-C5 9°; C2-C4-C5-C6 129°; C5-C6-C7-O8 -180°; C6-C7-O9-C10 -177°, 0.08
- 3: O1-C2-O3-H12 1°; O1-C2-C4-C5 -127°; C2-C4-C5-C6 119°; C5-C6-C7-O8 -1°; C6-C7-O9-C10 -177°, 0.31
- 4: O1-C2-O3-H12 0°; O1-C2-C4-C5 128°; C2-C4-C5-C6 -121°; C5-C6-C7-O8 178°; C6-C7-O9-C10 177°, 0.61
- 5: O1-C2-O3-H12 1°; O1-C2-C4-C5 13°; C2-C4-C5-C6 -1°; C5-C6-C7-O8 -1°; C6-C7-O9-C10 -178°, 0.82

C/N=C(/C[S@@](C)=O)Oc1ccccc1

- 1: N2-C3-C4-S5 87°; C3-C4-S5-C6 -70°; N2-C3-O8-C9 165°; C3-O8-C9-C10 -81°, 0.00
- 2: N2-C3-C4-S5 82°; C3-C4-S5-C6 -75°; N2-C3-O8-C9 -43°; C3-O8-C9-C10 -45°, 0.89
- 3: N2-C3-C4-S5 -107°; C3-C4-S5-C6 -77°; N2-C3-O8-C9 50°; C3-O8-C9-C10 -148°, 1.21
- 4: N2-C3-C4-S5 119°; C3-C4-S5-C6 -172°; N2-C3-O8-C9 -54°; C3-O8-C9-C10 150°, 1.36

C[C@@H](CCC(N)=O)C1CC1

- 1: C1-C2-C3-C4 -178°; C2-C3-C4-C5 65°; C3-C4-C5-N6 -154°; C4-C5-N6-H19 -6°; C1-C2-C8-C9 147°, 0.00
- 2: C1-C2-C3-C4 -64°; C2-C3-C4-C5 -64°; C3-C4-C5-N6 147°; C4-C5-N6-H19 172°; C1-C2-C8-C9 155°, 0.51
- 3: C1-C2-C3-C4 -67°; C2-C3-C4-C5 -66°; C3-C4-C5-N6 153°; C4-C5-N6-H19 172°; C1-C2-C8-C9 155°, 0.52
- 4: C1-C2-C3-C4 -171°; C2-C3-C4-C5 61°; C3-C4-C5-N6 66°; C4-C5-N6-H19 9°; C1-C2-C8-C9 149°, 0.77
- 5: C1-C2-C3-C4 -176°; C2-C3-C4-C5 177°; C3-C4-C5-N6 -177°; C4-C5-N6-H19 -11°; C1-C2-C8-C9 147°, 1.14

CC[P@@H]c1cccs1

- 1: C1-C2-P3-C4 71°; C2-P3-C4-C5 -117°, 0.00
- 2: C1-C2-P3-C4 -170°; C2-P3-C4-C5 -118°, 0.47
- 3: C1-C2-P3-C4 -49°; C2-P3-C4-C5 -95°, 0.50
- 4: C1-C2-P3-C4 72°; C2-P3-C4-C5 71°, 1.24
- 5: C1-C2-P3-C4 -170°; C2-P3-C4-C5 74°, 1.65

S[C@@H]1CCC[C@@H]1c1ccccc1

- 1: H13-S1-C2-C3 169°; C5-C6-C7-C8 -179°, 0.00
- 2: H13-S1-C2-C3 64°; C5-C6-C7-C8 151°, 0.12
- 3: H13-S1-C2-C3 -76°; C5-C6-C7-C8 -30°, 1.26
- 4: H13-S1-C2-C3 -50°; C5-C6-C7-C8 10°, 1.37
- 5: H13-S1-C2-C3 175°; C5-C6-C7-C8 128°, 2.35